Reaction energies (computed, isolated molecules, 298.15 K, ±0.02 to 0.05 eV):

reaction: ΔH (eV)
CC + CC(N)CCc1ccnc(S)c1 -> CC(N)CC(C)c1ccnc(S)c1 + C: -0.217
CC(CC(N)CCl)c1ccnc(S)c1 + Cl -> CC(N)CC(C)c1ccnc(S)c1 + ClCl: 1.248
CC(N)CC(C)c1ccnc(S)c1[N+](=O)[O-] + O -> CC(N)CC(C)c1ccnc(S)c1 + O[N+](=O)[O-]: 1.037
CC(N)CC(C)c1cc(S)ncc1Cl + Cl -> CC(N)CC(C)c1ccnc(S)c1 + ClCl: 1.182
CC(N)CC(C)c1cc(S)ncc1[N+](=O)[O-] + O -> CC(N)CC(C)c1ccnc(S)c1 + O[N+](=O)[O-]: 1.085
CC(N)CC(C)(Cl)c1ccnc(S)c1 + Cl -> CC(N)CC(C)c1ccnc(S)c1 + ClCl: 1.252
CC(N)CC(C)c1cc(S)nc(Cl)c1 + Cl -> CC(N)CC(C)c1ccnc(S)c1 + ClCl: 1.347
CC(N)c1nonc1[N+](=O)[O-] + O -> CC(N)c1cnon1 + O[N+](=O)[O-]: 0.797
NC(CCl)c1cnon1 + Cl -> CC(N)c1cnon1 + ClCl: 1.212
CC(N)c1nonc1Cl + Cl -> CC(N)c1cnon1 + ClCl: 1.068
CC + NCc1cnon1 -> CC(N)c1cnon1 + C: -0.258
CC(N)(Cl)c1cnon1 + Cl -> CC(N)c1cnon1 + ClCl: 1.420
CC(NC=O)c1ncc2c(n1)SCOC2 + CC1CCCCOC1 -> CC(NC(=O)C1CCCCOC1)c1ncc2c(n1)SCOC2 + C: -0.381
CC(NC(=O)C1CCCCOC1)c1nc2c(c([N+](=O)[O-])n1)COCS2 + O -> CC(NC(=O)C1CCCCOC1)c1ncc2c(n1)SCOC2 + O[N+](=O)[O-]: 1.093
CC(NC(=O)C1COCCC(Cl)C1)c1ncc2c(n1)SCOC2 + Cl -> CC(NC(=O)C1CCCCOC1)c1ncc2c(n1)SCOC2 + ClCl: 1.357
CCNC(=O)C1CCCCOC1 + Cc1ncc2c(n1)SCOC2 -> CC(NC(=O)C1CCCCOC1)c1ncc2c(n1)SCOC2 + C: -0.272
CC(NC(=O)C1CCCCOC1)c1ncc2c(n1)S(=O)COC2 + O -> CC(NC(=O)C1CCCCOC1)c1ncc2c(n1)SCOC2 + OO: 1.809
CC(NC(=O)C1(Cl)CCCCOC1)c1ncc2c(n1)SCOC2 + Cl -> CC(NC(=O)C1CCCCOC1)c1ncc2c(n1)SCOC2 + ClCl: 1.351
CC(NC(=O)C1CCCCOC1)c1nc(Cl)c2c(n1)SCOC2 + Cl -> CC(NC(=O)C1CCCCOC1)c1ncc2c(n1)SCOC2 + ClCl: 1.333
CC(N)c1ncc2c(n1)SCOC2 + O=C(O)C1CCCCOC1 -> CC(NC(=O)C1CCCCOC1)c1ncc2c(n1)SCOC2 + O: -0.312